Deprotonation enthalpies (calculated, isolated molecules, 298.15 K, ±1.9 kJ/mol)

NCc1cnccc1S:

ion formed	atom	deprotonation enthalpy (kJ/mol)
NCc1cnccc1[S-]	S	1373.6

N#CC[SiH2]CCO:

ion formed	atom	deprotonation enthalpy (kJ/mol)
N#C[CH-][SiH2]CCO	C	1473.5

C=C=CCC(=O)OC:

ion formed	atom	deprotonation enthalpy (kJ/mol)
C=C=C[CH-]C(=O)OC	C	1490.7

O=CCC#CCCO:

ion formed	atom	deprotonation enthalpy (kJ/mol)
O=C[CH-]C#CCCO	C	1431.1
O=CCC#CCC[O-]	O	1547.8

CP(C)C1CC(=O)N1:

ion formed	atom	deprotonation enthalpy (kJ/mol)
CP(C)C1CC(=O)[N-]1	N	1470.1
CP(C)C1[CH-]C(=O)N1	C	1541.4

CN(C)c1cc(O)no1:

ion formed	atom	deprotonation enthalpy (kJ/mol)
CN(C)c1cc([O-])no1	O	1453.4

NCc1nnc[nH]1:

ion formed	atom	deprotonation enthalpy (kJ/mol)
NCc1nnc[n-]1	N	1412.0